## Reaction enthalpies from bond strengths, computed (gas phase, 298.15 K, bond dissociation enthalpies in kJ/mol, machine-learned potential, ±2 kJ/mol)

CNc1cncnc1 + methane (C) → ethane (CC) + Nc1cncnc1; broken C-N in CNc1cncnc1 307.6, C-H in methane (C) 438.0; formed C-C in ethane (CC) 376.5, N-H in Nc1cncnc1 386.1; ΔH 745.6 - 762.6 = -17.0 kJ/mol